# Enthalpies of homolysis, computed (isolated molecules, 298.15 K, some bonds left out, ±0.02 eV)

## Cc1ccc(C=CCC=O)cc1

bond  radicals formed               enthalpy of homolysis (eV)
C-C   Cc1cc[c]cc1 + [CH]=CCC=O      5.067
C-H   Cc1c[c]c(C=CCC=O)cc1 + [H]    4.881
C-H   Cc1[c]cc(C=CCC=O)cc1 + [H]    4.875
C-H   Cc1ccc(C=[C]CC=O)cc1 + [H]    4.716
C-H   Cc1ccc([C]=CCC=O)cc1 + [H]    4.511
C-C   [CH3] + O=CCC=Cc1cc[c]cc1     4.484
C-C   [CH]=Cc1ccc(C)cc1 + [CH2]C=O  4.053
C-H   Cc1ccc(C=CC[C]=O)cc1 + [H]    3.852
C-H   [CH2]c1ccc(C=CCC=O)cc1 + [H]  3.819
C-H   Cc1ccc(C=C[CH]C=O)cc1 + [H]   3.261
C-C   [CH2]C=Cc1ccc(C)cc1 + [CH]=O  2.765

## N#CC=CC(S)C=O

bond  radicals formed        enthalpy of homolysis (eV)
C-C   [C]#N + [CH]=CC(S)C=O  5.770
C-H   N#CC=[C]C(S)C=O + [H]  4.842
C-H   N#C[C]=CC(S)C=O + [H]  4.678
C-H   N#CC=CC(S)[C]=O + [H]  3.961
S-H   N#CC=CC([S])C=O + [H]  3.814
C-C   [CH]=CC#N + O=C[CH]S   3.631
C-H   N#CC=C[C](S)C=O + [H]  3.227
C-C   N#CC=C[CH]S + [CH]=O   2.645
C-S   N#CC=C[CH]C=O + [SH]   2.306

## N#CCC=CC(C#N)C=O

bond  radicals formed             enthalpy of homolysis (eV)
C-H   N#CCC=[C]C(C#N)C=O + [H]    4.890
C-H   N#CC[C]=CC(C#N)C=O + [H]    4.838
C-C   [C]#N + [CH2]C=CC(C#N)C=O   4.572
C-C   N#CCC=C[CH]C=O + [C]#N      4.184
C-C   [CH2]C#N + [CH]=CC(C#N)C=O  4.090
C-H   N#CCC=CC([C]=O)C#N + [H]    3.929
C-C   [CH]=CCC#N + N#C[CH]C=O     3.822
C-H   N#C[CH]C=CC(C#N)C=O + [H]   3.554
C-H   N#CCC=C[C](C#N)C=O + [H]    3.237
C-C   N#C[CH]C=CCC#N + [CH]=O     2.603

## NC(=O)C(C=O)C=CC1CCC1

bond  radicals formed                 enthalpy of homolysis (eV)
N-H   [NH]C(=O)C(C=O)C=CC1CCC1 + [H]  4.929
C-H   NC(=O)C([C]=CC1CCC1)C=O + [H]   4.764
C-H   NC(=O)C(C=O)C=[C]C1CCC1 + [H]   4.689
C-C   [CH]=CC(C=O)C(N)=O + [CH]1CCC1  4.433
C-N   [NH2] + O=[C]C(C=O)C=CC1CCC1    4.432
C-H   NC(=O)C(C=O)C=CC1[CH]CC1 + [H]  4.370
C-H   NC(=O)C(C=O)C=CC1C[CH]C1 + [H]  4.354
C-H   NC(=O)C([C]=O)C=CC1CCC1 + [H]   3.914
C-C   NC(=O)[CH]C=O + [CH]=CC1CCC1    3.892
C-H   NC(=O)C(C=O)C=C[C]1CCC1 + [H]   3.652
C-H   NC(=O)[C](C=O)C=CC1CCC1 + [H]   3.388
C-C   N[C]=O + O=C[CH]C=CC1CCC1       2.817
C-C   NC(=O)[CH]C=CC1CCC1 + [CH]=O    2.749

## NC(=O)C=CCC=O

bond  radicals formed          enthalpy of homolysis (eV)
N-H   [NH]C(=O)C=CCC=O + [H]   4.848
C-H   NC(=O)[C]=CCC=O + [H]    4.763
C-H   NC(=O)C=[C]CC=O + [H]    4.699
C-C   N[C]=O + [CH]=CCC=O      4.327
C-N   [NH2] + O=[C]C=CCC=O     4.274
C-C   [CH]=CC(N)=O + [CH2]C=O  4.077
C-H   NC(=O)C=CC[C]=O + [H]    3.910
C-H   NC(=O)C=C[CH]C=O + [H]   3.474
C-C   [CH2]C=CC(N)=O + [CH]=O  2.890

## NC=CC(C=O)C(=O)O

bond  radicals formed             enthalpy of homolysis (eV)
C-H   NC=[C]C(C=O)C(=O)O + [H]    4.918
C-O   NC=CC([C]=O)C=O + [OH]      4.740
C-H   N[C]=CC(C=O)C(=O)O + [H]    4.640
C-N   [NH2] + [CH]=CC(C=O)C(=O)O  4.623
C-C   [CH]=CN + O=C[CH]C(=O)O     4.105
C-H   NC=CC([C]=O)C(=O)O + [H]    3.955
N-H   [NH]C=CC(C=O)C(=O)O + [H]   3.882
C-H   NC=C[C](C=O)C(=O)O + [H]    2.902
C-C   NC=C[CH]C=O + O=[C]O        2.695
C-C   NC=C[CH]C(=O)O + [CH]=O     2.454

## NC=CC(C=O)C1CC1

bond  radicals formed            enthalpy of homolysis (eV)
C-H   NC=[C]C(C=O)C1CC1 + [H]    4.865
C-H   NC=CC(C=O)C1[CH]C1 + [H]   4.708
C-H   N[C]=CC(C=O)C1CC1 + [H]    4.674
C-H   NC=CC(C=O)[C]1CC1 + [H]    4.603
C-N   [NH2] + [CH]=CC(C=O)C1CC1  4.535
N-H   [NH]C=CC(C=O)C1CC1 + [H]   3.920
C-H   NC=CC([C]=O)C1CC1 + [H]    3.909
C-C   [CH]=CN + O=C[CH]C1CC1     3.908
C-H   NC=C[C](C=O)C1CC1 + [H]    3.255
C-C   NC=C[CH]C=O + [CH]1CC1     3.022
C-C   NC=C[CH]C1CC1 + [CH]=O     2.913

## NCC(C=O)C=CC1CC1

bond  radicals formed              enthalpy of homolysis (eV)
C-C   [CH]=CC(C=O)CN + [CH]1CC1    4.781
C-H   NCC([C]=CC1CC1)C=O + [H]     4.738
C-H   NCC(C=O)C=CC1[CH]C1 + [H]    4.704
C-H   NCC(C=O)C=[C]C1CC1 + [H]     4.638
N-H   [NH]CC(C=O)C=CC1CC1 + [H]    4.391
C-H   NCC(C=O)C=C[C]1CC1 + [H]     4.105
C-H   N[CH]C(C=O)C=CC1CC1 + [H]    4.004
C-C   NC[CH]C=O + [CH]=CC1CC1      3.989
C-H   NCC([C]=O)C=CC1CC1 + [H]     3.910
C-N   [NH2] + [CH2]C(C=O)C=CC1CC1  3.784
C-H   NC[C](C=O)C=CC1CC1 + [H]     3.378
C-C   NC[CH]C=CC1CC1 + [CH]=O      2.986
C-C   [CH2]N + O=C[CH]C=CC1CC1     2.653